Calculated positions (Å), a relaxed molecule. Atoms in no particular order

H1: at (1.796, -0.548, -4.401)
Cl2: at (2.086, -3.186, -5.402)
C3: at (0.552, -1.669, -1.436)
H4: at (-0.296, 4.211, 4.525)
H5: at (2.006, -0.911, 0.823)
C6: at (1.079, -3.512, -2.919)
H7: at (-2.499, 2.647, 4.915)
C8: at (1.081, -0.381, 0.626)
C9: at (0.604, -3.033, -1.701)
C10: at (1.462, -1.236, -3.638)
C11: at (1.502, -2.605, -3.878)
C12: at (0.988, -0.778, -2.418)
H13: at (-0.028, 2.597, 0.249)
H14: at (-2.605, 1.060, 2.672)
C15: at (0.021, -1.143, -0.114)
H16: at (1.119, -4.571, -3.123)
C17: at (-1.212, -0.314, -0.336)
H18: at (0.269, -3.737, -0.949)
H19: at (-2.271, 1.479, -0.136)
C20: at (-1.825, 2.646, 4.078)
C21: at (-1.351, 0.946, 0.071)
C22: at (-1.883, 1.821, 2.906)
H23: at (0.950, 0.286, -2.223)
H24: at (-2.018, -0.790, -0.885)
H25: at (1.759, 1.365, 1.563)
C26: at (-0.740, 3.440, 3.924)
C27: at (0.951, 0.882, 1.030)
H28: at (-0.256, -2.019, 0.482)
C29: at (-0.828, 2.183, 2.134)
C30: at (-0.295, 1.700, 0.822)
O31: at (-0.116, 3.175, 2.742)

Bonds of each atom but hydrogen, with their lengths:
Cl2: C11 1.732
C3: C9 1.390, C12 1.396, C15 1.519
C6: C9 1.392, C11 1.386, H16 1.079
C8: H5 1.084, C15 1.501, C27 1.332
C9: C3 1.390, C6 1.392, H18 1.083
C10: H1 1.080, C11 1.390, C12 1.387
C11: Cl2 1.732, C6 1.386, C10 1.390
C12: C3 1.396, C10 1.387, H23 1.082
C15: C3 1.519, C8 1.501, C17 1.502, H28 1.095
C17: C15 1.502, C21 1.331, H24 1.085
C20: H7 1.075, C22 1.434, C26 1.353
C21: C17 1.331, H19 1.083, C30 1.499
C22: H14 1.075, C20 1.434, C29 1.356
C26: H4 1.074, C20 1.353, O31 1.363
C27: C8 1.332, H25 1.082, C30 1.505
C29: C22 1.356, C30 1.496, O31 1.364
C30: H13 1.097, C21 1.499, C27 1.505, C29 1.496
O31: C26 1.363, C29 1.364

Double bonds: C8=C27, C17=C21
Aromatic bonds: C3:C9, C3:C12, C6:C9, C6:C11, C10:C11, C10:C12, C20:C22, C20:C26, C22:C29, C26:O31, C29:O31

SMILES: Clc1ccc([C@H]2C=C[C@H](c3ccco3)C=C2)cc1

Atoms in the order of the SMILES: Cl2, C11, C6, C9, C3, C15, C8, C27, C30, C29, C22, C20, C26, O31, C21, C17, C12, C10